# Acidities of O=CCC(O)O, calculated (gas phase, 298.15 K, from a machine-learned potential, ±1.8 kJ/mol)

| ion formed | atom | deprotonation enthalpy (kJ/mol) |
| --- | --- | --- |
| O=C[CH-]C(O)O | C | 1457 |
| O=CCC([O-])O | O | 1485 |